Vibrations (computed, gas phase, harmonic)

COC(=O)CC=C=Cc1ccc(C)cc1, C13H14O2

Harmonic vibrations (cm^-1): 6, 19, 30, 36, 62, 97, 135, 152, 171, 181, 248, 269, 316, 345, 367, 397, 414, 434, 506, 544, 589, 610, 649, 680, 724, 766, 770, 838, 847, 853, 895, 909, 939, 964, 990, 1008, 1022, 1039, 1064, 1065, 1130, 1140, 1186, 1200, 1202, 1219, 1223, 1235, 1243, 1294, 1326, 1342, 1376, 1417, 1432, 1459, 1474, 1480, 1496, 1497, 1504, 1509, 1555, 1621, 1662, 1798, 2018, 3038, 3049, 3066, 3104, 3112, 3127, 3146, 3148, 3157, 3167, 3168, 3181, 3183, 3185
Zero-point energy: 148.4 kcal/mol
Entropy at 298.15 K (vibrations below 60 cm^-1 counted as 60): 528.3 J/(mol K)
Rotational constants (GHz): 1.174, 0.228, 0.201

C[Si](C)(C)c1cccc2c[nH]nc12, C10H14N2Si

Harmonic vibrations (cm^-1): 40, 75, 107, 153, 167, 175, 182, 185, 200, 207, 233, 242, 291, 362, 452, 515, 577, 578, 604, 625, 646, 677, 681, 703, 706, 750, 766, 769, 779, 816, 835, 866, 867, 874, 926, 946, 982, 984, 1048, 1076, 1168, 1197, 1255, 1282, 1283, 1290, 1301, 1339, 1376, 1415, 1451, 1456, 1464, 1464, 1467, 1471, 1481, 1507, 1552, 1588, 1656, 3026, 3027, 3028, 3108, 3108, 3110, 3111, 3121, 3122, 3168, 3184, 3201, 3271, 3669
Zero-point energy: 137.8 kcal/mol
Entropy at 298.15 K (vibrations below 60 cm^-1 counted as 60): 481.5 J/(mol K)
Rotational constants (GHz): 1.145, 0.565, 0.429

NC(=O)COC(=O)/C=C\C1CC1, C8H11NO3

Harmonic vibrations (cm^-1): 18, 35, 67, 70, 81, 149, 162, 245, 266, 267, 299, 320, 457, 477, 525, 543, 600, 670, 721, 756, 782, 828, 840, 860, 907, 910, 957, 982, 1009, 1028, 1052, 1060, 1081, 1106, 1149, 1162, 1209, 1216, 1220, 1259, 1291, 1347, 1364, 1417, 1475, 1476, 1491, 1512, 1616, 1690, 1776, 1782, 3086, 3133, 3138, 3148, 3153, 3206, 3237, 3237, 3252, 3613, 3756
Zero-point energy: 116.6 kcal/mol
Entropy at 298.15 K (vibrations below 60 cm^-1 counted as 60): 471.4 J/(mol K)
Rotational constants (GHz): 3.705, 0.316, 0.299

O=C(O)/C=C/CF, C4H5FO2

Harmonic vibrations (cm^-1): 71, 142, 148, 230, 253, 462, 587, 594, 688, 708, 853, 926, 984, 996, 1054, 1130, 1163, 1271, 1278, 1310, 1397, 1427, 1501, 1722, 1802, 3047, 3091, 3173, 3228, 3777
Zero-point energy: 55.8 kcal/mol
Entropy at 298.15 K (vibrations below 60 cm^-1 counted as 60): 351.8 J/(mol K)
Rotational constants (GHz): 7.085, 1.257, 1.075